# Calculated geometry (isolated molecules, Å, at the energy minimum)

28
C12H10F3NO2
H 0.767 -3.182 2.130
H 1.369 -1.778 -0.027
C 0.295 -0.050 -0.687
C 1.117 2.215 -0.542
C -0.534 -1.746 1.099
H -1.269 -0.383 -2.112
C 0.226 4.020 -2.012
H 1.840 0.596 0.659
C -0.632 1.666 -2.109
H -1.325 1.968 -2.880
C -1.226 -2.811 0.224
C 0.222 2.598 -1.539
C 1.153 0.896 -0.122
O -2.056 -3.659 0.402
H 1.776 2.948 -0.099
H -1.180 -0.912 1.366
H 0.043 -2.610 4.456
H -0.366 -2.897 -1.760
O 0.906 -1.275 3.042
H -1.084 -1.318 3.793
C 0.335 -1.456 -0.166
C -0.210 -1.939 3.647
F 0.310 4.880 -0.990
C -0.597 0.343 -1.678
C 0.203 -2.267 2.286
F -0.875 4.327 -2.703
F 1.273 4.272 -2.812
N -0.483 -2.445 -0.868

Structure: O=C1N[C@@H](c2ccc(C(F)(F)F)cc2)[C@@H]1[C@@H]1CO1

22
C9H7ClN2O3
H -2.873 1.694 1.763
H -2.370 -2.387 0.586
C 2.145 0.480 -0.309
N 1.205 -0.163 -2.046
C -0.484 0.318 -0.229
H -0.356 -1.768 -0.718
C 2.454 -0.399 -1.540
H 0.813 -0.369 -2.950
O 2.111 0.445 1.990
C 0.748 0.728 -0.978
O 1.902 -1.448 0.940
C -2.035 -1.361 0.547
O 3.408 -1.005 -1.930
Cl -4.127 -0.817 2.160
H 0.662 1.767 -1.297
C -0.910 -1.007 -0.186
C -2.319 0.946 1.216
C -2.728 -0.381 1.244
N 2.063 -0.240 0.980
H -0.874 2.320 0.445
H 2.764 1.357 -0.164
C -1.197 1.288 0.474

Structure: O=C1N[C@@H](c2ccc(Cl)cc2)[C@H]1[N+](=O)[O-]

25
C10H7F3N2O3
C 2.413 -0.703 -0.780
C -1.032 -0.735 0.247
N -1.966 0.455 3.653
C -0.794 1.571 1.803
O 1.372 -1.931 -3.666
F 3.593 -1.147 -1.209
H -1.113 -1.628 -0.355
H -0.717 2.447 2.426
H 0.195 2.421 0.110
O -2.522 -0.556 4.054
C -1.418 0.433 2.289
F 1.778 -1.729 -0.209
C 0.976 -1.108 -2.895
H -2.046 -1.581 1.956
H 2.268 0.619 -2.421
C 1.633 -0.106 -1.918
C -0.290 1.542 0.512
H -1.154 -0.785 -3.030
C -0.398 0.392 -0.270
N -0.273 -0.653 -2.560
H 0.052 1.404 -2.086
O -1.831 1.483 4.298
C -1.550 -0.721 1.535
C 0.177 0.408 -1.659
F 2.647 0.206 0.175

Structure: O=C1N[C@@H](c2ccc([N+](=O)[O-])cc2)[C@H]1C(F)(F)F

25
C10H9ClN2O3
Cl 1.022 -2.258 -2.728
N 2.385 3.127 1.908
C 1.488 2.189 1.220
C -2.105 -2.232 -0.047
C 1.683 1.946 -0.131
C -0.470 -2.819 -1.918
C 0.825 1.066 -0.773
O 3.283 3.634 1.253
C -1.079 -0.549 -0.789
O 2.179 3.341 3.093
H -1.194 -0.262 -1.836
H -0.354 -3.880 -1.725
H 0.961 0.855 -1.825
C -0.694 -2.054 -0.643
H -1.286 -2.669 -2.622
H -3.197 -0.361 -0.018
C -0.376 0.704 1.285
H 2.486 2.441 -0.653
N -2.347 -0.887 -0.141
H 0.359 1.807 2.992
C 0.473 1.585 1.943
H 0.108 -2.222 0.074
C -0.206 0.438 -0.072
O -2.766 -3.163 0.321
H -1.176 0.222 1.830

Structure: O=C1N[C@@H](c2ccc([N+](=O)[O-])cc2)[C@@H]1CCl

25
C10H9FN2O3
C -0.054 0.252 -0.419
C -0.766 -1.059 -0.577
N -2.226 -1.021 -0.470
H -0.325 3.290 1.092
C -0.609 1.288 0.332
H -0.426 -1.519 1.574
O 1.550 4.732 0.804
O 3.189 3.944 -0.373
N 2.084 3.857 0.140
C 0.086 2.475 0.518
C -0.780 -2.004 0.665
H -1.592 1.165 0.764
H 1.635 -0.377 -1.586
O -3.234 -2.515 1.057
H 2.895 1.746 -1.244
C -2.313 -1.957 0.530
H -0.467 -4.016 1.327
C 1.207 0.419 -0.991
C 1.919 1.597 -0.810
H -0.421 -1.580 -1.470
H 0.936 -3.296 0.496
C 1.342 2.604 -0.055
F -0.560 -3.933 -0.679
C -0.152 -3.360 0.516
H -2.919 -0.732 -1.142

Structure: O=C1N[C@@H](c2ccc([N+](=O)[O-])cc2)[C@@H]1CF